Proton affinities (computed, isolated molecules, 298.15 K, ±1.9 kJ/mol)

NC(=O)C=[O+][O-]

ion formed            atom  proton affinity (kJ/mol)
NC(=[OH+])C=[O+][O-]  O     804.8

CC(=O)CCCCN

ion formed        atom  proton affinity (kJ/mol)
CC(=O)CCCC[NH3+]  N     981.5

C1CC2OCCC2O1

ion formed        atom  proton affinity (kJ/mol)
C1CC2[OH+]CCC2O1  O     826.5

CS(=O)CB(O)O

ion formed        atom  proton affinity (kJ/mol)
CS(=[OH+])CB(O)O  O     887.8

COC1CC(F)OC1=O

ion formed          atom  proton affinity (kJ/mol)
COC1CC(F)OC1=[OH+]  O     802.5
C[OH+]C1CC(F)OC1=O  O     769.6

COCC(O)S

ion formed     atom  proton affinity (kJ/mol)
C[OH+]CC(O)S   O     821.2
COCC(O)[SH2+]  S     812.8
COCC([OH2+])S  O     809.6

CC(=O)C1CC(Cl)C1

ion formed            atom  proton affinity (kJ/mol)
CC(=[OH+])C1CC(Cl)C1  O     816.4